# Bond strengths of O=[N+]([O-])C1CCC([N+](=O)[O-])CC1 (calculated, isolated molecules, 298.15 K, from a machine-learned potential, ±2 kJ/mol)

bond: radicals formed; bond dissociation enthalpy (kJ/mol)
- C-N: O=[N+][O-] + O=[N+]([O-])C1CC[CH]CC1; 257.0
- C-H: O=[N+]([O-])[C]1CCC([N+](=O)[O-])CC1 + [H]; 397.5
- C-H: O=[N+]([O-])C1[CH]CC([N+](=O)[O-])CC1 + [H]; 415.1